Conformers of C[C@]12C[C@H](OC(F)(F)F)N[C@]1(NCF)[C@@H](CCO)S[C@@H](C(=O)O)O2 (calculated, gas phase, atoms numbered as in the SMILES, hydrogens last, machine-learned potential, ±0.004 eV)

conformer	shape	ΔE (eV)
1	C3-C4-O5-C6 97°; C4-O5-C6-F7 64°; N10-C11-N12-C13 51°; C11-N12-C13-F14 81°; C11-C15-C16-C17 -71°; hydrogen bond N10-H···O18 2.02 Å; hydrogen bond O23-H···O24 1.96 Å	0.000
2	C3-C4-O5-C6 99°; C4-O5-C6-F7 -177°; N10-C11-N12-C13 -16°; C11-N12-C13-F14 -61°; C11-C15-C16-C17 -175°; C1 on C2 axial; C3 on C2 equatorial; N10 on C11 equatorial; N12 on C11 axial; C16 on C15 equatorial; C21 on C20 equatorial; hydrogen bond O23-H···O24 1.90 Å	0.045
3	C3-C4-O5-C6 144°; C4-O5-C6-F7 175°; N10-C11-N12-C13 -14°; C11-N12-C13-F14 77°; C11-C15-C16-C17 -73°; hydrogen bond O18-H···N10 1.95 Å	0.084
4	C3-C4-O5-C6 157°; C4-O5-C6-F7 -67°; N10-C11-N12-C13 -20°; C11-N12-C13-F14 -62°; C11-C15-C16-C17 -74°; C1 on C2 axial; C3 on C2 equatorial; N10 on C11 equatorial; N12 on C11 axial; C16 on C15 equatorial; C21 on C20 equatorial	0.123
5	C3-C4-O5-C6 98°; C4-O5-C6-F7 -176°; N10-C11-N12-C13 75°; C11-N12-C13-F14 -73°; C11-C15-C16-C17 -174°	0.264